# Tautomeric equilibria, calculated (gas phase, 298.15 K, machine-learned potential, ±0.6 kcal/mol)

tautomer A,tautomer B,ΔH (A to B) (kcal/mol),ΔG (A to B) (kcal/mol),B at equilibrium (%)
Cc1ccc(C2NC(O)=C2[Si](C)(C)C)cc1,Cc1ccc(C2NC(=O)C2[Si](C)(C)C)cc1,-27.4,-27.8,>99
Cc1ccc(C2N=C(O)C2[Si](C)(C)C)cc1,Cc1ccc(C2NC(=O)C2[Si](C)(C)C)cc1,-16.6,-16.7,>99
N#CC1C(O)=NC1c1ccc(N)cc1,N#CC1C(=O)NC1c1ccc(N)cc1,-15.8,-15.9,>99
N#CC1=C(O)NC1c1ccc(N)cc1,N#CC1C(=O)NC1c1ccc(N)cc1,-23.4,-23.5,>99
N#Cc1ccc(C2C=C(O)N2)cc1,N#Cc1ccc(C2CC(=O)N2)cc1,-30.9,-30.9,>99
N#Cc1ccc(C2CC(O)=N2)cc1,N#Cc1ccc(C2CC(=O)N2)cc1,-14.8,-15.0,>99